Geometry and vibrations, computed (isolated molecules, Å, at the energy minimum):

C=C(C)BCc1ccc(OC)cc1, C11H15BO

Vibrational wavenumbers, cm⁻¹: 29, 36, 57, 81, 137, 156, 173, 192, 253, 258, 341, 347, 409, 411, 426, 434, 460, 527, 535, 646, 700, 717, 727, 738, 821, 830, 838, 865, 887, 949, 976, 979, 985, 1019, 1031, 1035, 1063, 1082, 1093, 1135, 1177, 1183, 1196, 1210, 1214, 1223, 1287, 1335, 1337, 1349, 1410, 1442, 1452, 1479, 1481, 1491, 1504, 1506, 1518, 1548, 1625, 1646, 1658, 2590, 3021, 3028, 3060, 3088, 3094, 3110, 3116, 3119, 3158, 3178, 3178, 3204, 3216, 3218
Zero-point energy: 147.3 kcal/mol
Entropy at 298.15 K (vibrations below 60 cm^-1 counted as 60): 482.9 J/(mol K)
Rotational constants (GHz): 1.654, 0.371, 0.365

28
C11H15BO
C -3.125 0.846 -2.257
C -2.567 1.099 -1.059
C -3.320 0.798 0.209
B -1.164 1.759 -1.053
C -0.399 2.175 0.253
C 0.406 0.912 0.493
C 0.040 -0.011 1.480
C 0.753 -1.181 1.672
C 1.857 -1.468 0.868
O 2.494 -2.640 1.133
C 3.615 -2.952 0.331
C 2.236 -0.571 -0.125
C 1.506 0.604 -0.304
H -2.586 1.050 -3.172
H -4.125 0.437 -2.353
H -2.803 0.030 0.787
H -4.330 0.446 0.004
H -3.388 1.681 0.846
H -0.612 1.894 -2.105
H 0.270 3.022 0.113
H -1.041 2.367 1.112
H -0.807 0.203 2.119
H 0.477 -1.885 2.444
H 4.397 -2.198 0.435
H 3.984 -3.907 0.689
H 3.336 -3.041 -0.721
H 3.087 -0.765 -0.759
H 1.809 1.295 -1.079

C=C(C)CBBr, C4H8BBr

Vibrational wavenumbers, cm⁻¹: 55, 92, 188, 203, 266, 380, 426, 491, 599, 703, 770, 834, 878, 914, 983, 993, 1038, 1067, 1095, 1165, 1209, 1299, 1414, 1449, 1474, 1488, 1502, 1684, 2680, 3032, 3072, 3096, 3130, 3136, 3145, 3236
Zero-point energy: 70.3 kcal/mol
Entropy at 298.15 K (vibrations below 60 cm^-1 counted as 60): 368.4 J/(mol K)
Rotational constants (GHz): 4.638, 1.129, 1.039

14
C4H8BBr
C 0.669 1.520 0.137
C 0.386 0.274 -0.260
C -0.106 -0.037 -1.640
C 0.476 -0.896 0.708
B -0.821 -0.631 1.523
Br -2.500 -1.345 0.946
H 1.018 1.727 1.140
H 0.572 2.356 -0.542
H -1.069 -0.547 -1.600
H 0.592 -0.708 -2.143
H -0.214 0.868 -2.234
H 0.484 -1.840 0.166
H 1.370 -0.814 1.323
H -0.857 0.074 2.475

C=C(C)CBC(=O)O, C5H9BO2

Vibrational wavenumbers, cm⁻¹: 30, 41, 102, 125, 192, 198, 229, 359, 420, 479, 526, 545, 605, 698, 722, 829, 866, 906, 921, 971, 1000, 1033, 1062, 1100, 1155, 1180, 1291, 1321, 1387, 1410, 1418, 1456, 1490, 1502, 1706, 1764, 2654, 2964, 3030, 3061, 3090, 3131, 3144, 3232, 3721
Zero-point energy: 84.4 kcal/mol
Entropy at 298.15 K (vibrations below 60 cm^-1 counted as 60): 405.2 J/(mol K)
Rotational constants (GHz): 4.553, 0.896, 0.798

17
C5H9BO2
C -1.992 1.245 -0.387
C -0.709 1.144 -0.031
C -0.084 2.058 0.979
C 0.188 0.091 -0.616
B 0.592 -1.056 0.357
C 1.296 -2.343 -0.223
O 2.498 -2.371 -0.364
O 0.504 -3.381 -0.554
H -2.423 0.586 -1.129
H -2.637 1.993 0.052
H 0.695 2.663 0.513
H 0.392 1.488 1.778
H -0.821 2.724 1.421
H -0.227 -0.319 -1.540
H 1.153 0.535 -0.910
H 0.489 -0.976 1.539
H 1.086 -4.081 -0.885

C=C(C)CB[C@@H]1CO1, C6H11BO

Vibrational wavenumbers, cm⁻¹: 83, 97, 102, 153, 194, 208, 322, 386, 428, 501, 529, 717, 750, 799, 810, 850, 899, 927, 938, 958, 986, 1001, 1048, 1066, 1098, 1129, 1146, 1163, 1178, 1250, 1268, 1311, 1386, 1411, 1450, 1476, 1489, 1501, 1523, 1674, 2615, 3032, 3085, 3097, 3102, 3128, 3138, 3144, 3152, 3197, 3240
Zero-point energy: 100.3 kcal/mol
Entropy at 298.15 K (vibrations below 60 cm^-1 counted as 60): 388.4 J/(mol K)
Rotational constants (GHz): 4.841, 1.191, 1.091

19
C6H11BO
C -0.736 0.447 -1.645
C 0.313 -0.314 -1.294
C 1.567 -0.379 -2.110
C 0.325 -1.049 0.031
B 0.505 0.297 0.795
C -0.685 0.938 1.567
C -1.302 0.128 2.644
O -1.992 0.324 1.430
H -0.721 1.018 -2.563
H -1.629 0.482 -1.037
H 2.431 -0.105 -1.504
H 1.519 0.283 -2.972
H 1.730 -1.400 -2.459
H -0.621 -1.546 0.226
H 1.156 -1.747 0.073
H 1.558 0.858 0.787
H -0.751 2.010 1.715
H -0.950 -0.883 2.813
H -1.716 0.638 3.504

C=C(C)CBS, C4H9BS

Vibrational wavenumbers, cm⁻¹: 27, 75, 172, 198, 266, 386, 423, 450, 510, 674, 737, 750, 821, 883, 903, 919, 980, 998, 1041, 1066, 1147, 1156, 1283, 1310, 1414, 1444, 1456, 1489, 1503, 1700, 2636, 2691, 3002, 3031, 3079, 3092, 3130, 3142, 3231
Zero-point energy: 76.1 kcal/mol
Entropy at 298.15 K (vibrations below 60 cm^-1 counted as 60): 367.2 J/(mol K)
Rotational constants (GHz): 6.407, 1.238, 1.129

15
C4H9BS
C -0.491 -1.198 1.358
C -0.321 -0.037 0.719
C 0.094 1.213 1.433
C -0.513 0.076 -0.773
B 0.870 0.069 -1.515
S 1.240 -0.922 -2.942
H -0.799 -2.090 0.830
H -0.330 -1.277 2.424
H 0.282 1.025 2.487
H 0.996 1.635 0.988
H -0.687 1.972 1.349
H -1.174 -0.714 -1.135
H -0.999 1.033 -1.000
H 1.778 0.747 -1.151
H 0.054 -1.532 -3.073

C=C(C)CBc1ccco1, C8H11BO

Vibrational wavenumbers, cm⁻¹: 35, 55, 72, 127, 150, 206, 298, 343, 421, 425, 503, 605, 630, 657, 715, 778, 800, 824, 856, 899, 900, 905, 908, 921, 987, 989, 1032, 1038, 1065, 1094, 1129, 1146, 1190, 1206, 1231, 1296, 1318, 1410, 1419, 1447, 1474, 1488, 1497, 1502, 1601, 1687, 2613, 3030, 3062, 3092, 3124, 3128, 3139, 3230, 3254, 3264, 3282
Zero-point energy: 107.9 kcal/mol
Entropy at 298.15 K (vibrations below 60 cm^-1 counted as 60): 418.4 J/(mol K)
Rotational constants (GHz): 3.472, 0.679, 0.649

21
C8H11BO
C 2.122 -0.274 -0.531
C 1.348 -1.349 -0.341
C 1.431 -2.561 -1.217
C 0.274 -1.364 0.728
B -0.853 -0.563 -0.006
C -1.198 0.876 0.353
C -2.054 1.785 -0.218
C -1.974 2.987 0.532
C -1.071 2.736 1.519
O -0.592 1.483 1.438
H 2.864 -0.252 -1.318
H 2.036 0.597 0.106
H 0.460 -2.777 -1.663
H 2.159 -2.428 -2.015
H 1.713 -3.433 -0.626
H 0.620 -0.871 1.635
H -0.005 -2.392 0.956
H -1.423 -1.038 -0.941
H -2.662 1.593 -1.086
H -2.505 3.908 0.371
H -0.690 3.339 2.324